**Conformers, calculated (isolated molecules, atoms numbered as in the SMILES, hydrogens last, machine-learned potential, ±0.4 kJ/mol)**

**CC(=O)[C@@]1(Br)C[C@@]1(NC(=O)N[C@H]1CCSCS1)C(C)C**

conformer: shape | relative energy (kJ/mol)
1: C1-C2-C4-Br5 40°; C6-C7-N8-C9 -134°; C7-N8-C9-O10 -2°; N8-C9-N11-C12 -169°; C9-N11-C12-C13 83°; N11 on C12 equatorial | 0.00
2: C1-C2-C4-Br5 -92°; C6-C7-N8-C9 -137°; C7-N8-C9-O10 -174°; N8-C9-N11-C12 173°; C9-N11-C12-C13 138°; N11 on C12 equatorial | 8.73
3: C1-C2-C4-Br5 29°; C6-C7-N8-C9 52°; C7-N8-C9-O10 -180°; N8-C9-N11-C12 166°; C9-N11-C12-C13 83° | 10.24
4: C1-C2-C4-Br5 41°; C6-C7-N8-C9 -133°; C7-N8-C9-O10 -4°; N8-C9-N11-C12 -171°; C9-N11-C12-C13 73° | 14.03

**N#C[C@@H]1C[C@H]2NC[C@@H](C(=O)O)[C@@H]2CC[C@@H]1CCCc1ccc[nH]1**

1: C7-C8-C9-O10 -136°; C8-C9-O11-H32 -2°; C14-C15-C16-C17 165°; C15-C16-C17-C18 153°; C16-C17-C18-C19 -68°; hydrogen bond O11-H···N6 1.91 Å | 0.00
2: C7-C8-C9-O10 124°; C8-C9-O11-H32 -179°; C14-C15-C16-C17 153°; C15-C16-C17-C18 147°; C16-C17-C18-C19 -65° | 1.98
3: C7-C8-C9-O10 -4°; C8-C9-O11-H32 180°; C14-C15-C16-C17 171°; C15-C16-C17-C18 -65°; C16-C17-C18-C19 175°; hydrogen bond N23-H···N1 2.17 Å | 2.88
4: C7-C8-C9-O10 -138°; C8-C9-O11-H32 -2°; C14-C15-C16-C17 73°; C15-C16-C17-C18 179°; C16-C17-C18-C19 -61°; hydrogen bond O11-H···N6 1.88 Å | 4.23
5: C7-C8-C9-O10 -138°; C8-C9-O11-H32 -2°; C14-C15-C16-C17 -56°; C15-C16-C17-C18 -179°; C16-C17-C18-C19 -176°; hydrogen bond O11-H···N6 1.89 Å | 11.25